Reaction enthalpies from bond strengths (calculated, isolated molecules, 298.15 K, bond dissociation enthalpies in kcal/mol, ±0.5 kcal/mol)

CCOC(=O)CS(C)(=O)=O + water, O → CCOC(=O)C(O)S(C)(=O)=O + hydrogen, [H][H]; broken C-H in CCOC(=O)CS(C)(=O)=O 100.1, O-H in water, O 118.6; formed C-O in CCOC(=O)C(O)S(C)(=O)=O 94.0, H-H in hydrogen, [H][H] 104.1; ΔH 218.7 - 198.1 = 20.6 kcal/mol